**Computed reaction enthalpies from bond strengths (gas phase, 298.15 K, bond dissociation enthalpies in kcal/mol, from a machine-learned potential, ±0.6 kcal/mol)**

CC(=O)NC1C=CCCC1 + chloromethane, CCl → methane, C + CC(=O)NC1C=CC(Cl)CC1: ΔH -6.5 kcal/mol
  broken: H-C in CC(=O)NC1C=CCCC1 84.3, C-Cl in chloromethane, CCl 83.6
  formed: H-C in methane, C 104.7, C-Cl in CC(=O)NC1C=CC(Cl)CC1 69.7

CC(=O)NC1C=CCCC1S(C)(=O)=O + hydrogen chloride, Cl → CC(=O)NC1C=CCC(Cl)C1S(C)(=O)=O + hydrogen, [H][H]: ΔH 14.3 kcal/mol
  broken: C-H in CC(=O)NC1C=CCCC1S(C)(=O)=O 99.3, Cl-H in hydrogen chloride, Cl 103.0
  formed: C-Cl in CC(=O)NC1C=CCC(Cl)C1S(C)(=O)=O 83.9, H-H in hydrogen, [H][H] 104.1